Conformers of N#C[C@@H](Nc1ccccc1)C(=O)O (computed, isolated molecules, atoms numbered as in the SMILES, hydrogens last, from a machine-learned potential, ±0.1 kcal/mol)

conformer	shape	ΔE (kcal/mol)
1	C2-C3-N4-C5 -89°; C3-N4-C5-C6 27°; C2-C3-C11-O12 -132°; C3-C11-O13-H21 179°; hydrogen bond N4-H···O12 2.15 Å	0.00
2	C2-C3-N4-C5 179°; C3-N4-C5-C6 -162°; C2-C3-C11-O12 99°; C3-C11-O13-H21 180°	1.37
3	C2-C3-N4-C5 -62°; C3-N4-C5-C6 164°; C2-C3-C11-O12 100°; C3-C11-O13-H21 180°	1.60
4	C2-C3-N4-C5 -150°; C3-N4-C5-C6 153°; C2-C3-C11-O12 77°; C3-C11-O13-H21 -3°	1.68
5	C2-C3-N4-C5 48°; C3-N4-C5-C6 -158°; C2-C3-C11-O12 28°; C3-C11-O13-H21 8°	1.95